## Effects of one substituent, computed (gas phase, 298.15 K, ±0.02 eV)

### Bond dissociation enthalpy

substituent: molecule, product, bond dissociation enthalpy (eV)
nitro: O=C(C[N+](=O)[O-])C(O)CCO, [O]C(CCO)C(=O)C[N+](=O)[O-] + [H], 4.737
formyl: O=CCC(=O)C(O)CCO, [O]C(CCO)C(=O)CC=O + [H], 4.726
H: CC(=O)C(O)CCO, CC(=O)C([O])CCO + [H], 4.709
methoxymethyl: COCCC(=O)C(O)CCO, COCCC(=O)C([O])CCO + [H], 4.666
4-aminophenyl: Nc1ccc(CC(=O)C(O)CCO)cc1, Nc1ccc(CC(=O)C([O])CCO)cc1 + [H], 4.665
chloromethyl: O=C(CCCl)C(O)CCO, [O]C(CCO)C(=O)CCCl + [H], 4.667

hydroxy: O=S(=O)(NCO)c1cccc(C2CC2)c1, O=S(=O)(NCO)c1[c]c(C2CC2)ccc1 + [H], 4.969
chloro: O=S(=O)(NCCl)c1cccc(C2CC2)c1, O=S(=O)(NCCl)c1[c]c(C2CC2)ccc1 + [H], 4.922
H: CNS(=O)(=O)c1cccc(C2CC2)c1, CNS(=O)(=O)c1[c]c(C2CC2)ccc1 + [H], 4.928
cyclopropyl: O=S(=O)(NCC1CC1)c1cccc(C2CC2)c1, O=S(=O)(NCC1CC1)c1[c]c(C2CC2)ccc1 + [H], 4.918
acetamido: CC(=O)NCNS(=O)(=O)c1cccc(C2CC2)c1, CC(=O)NCNS(=O)(=O)c1[c]c(C2CC2)ccc1 + [H], 4.952
methylsulfonyl: CS(=O)(=O)CNS(=O)(=O)c1cccc(C2CC2)c1, CS(=O)(=O)CNS(=O)(=O)c1[c]c(C2CC2)ccc1 + [H], 4.931
vinyl: C=CCNS(=O)(=O)c1cccc(C2CC2)c1, C=CCNS(=O)(=O)c1[c]c(C2CC2)ccc1 + [H], 4.967
carbamoyl: NC(=O)CNS(=O)(=O)c1cccc(C2CC2)c1, NC(=O)CNS(=O)(=O)c1[c]c(C2CC2)ccc1 + [H], 4.915
trifluoromethyl: O=S(=O)(NCC(F)(F)F)c1cccc(C2CC2)c1, O=S(=O)(NCC(F)(F)F)c1[c]c(C2CC2)ccc1 + [H], 4.974
tert-butyl: CC(C)(C)CNS(=O)(=O)c1cccc(C2CC2)c1, CC(C)(C)CNS(=O)(=O)c1[c]c(C2CC2)ccc1 + [H], 4.924
mercapto: O=S(=O)(NCS)c1cccc(C2CC2)c1, O=S(=O)(NCS)c1[c]c(C2CC2)ccc1 + [H], 4.884
ethyl: CCCNS(=O)(=O)c1cccc(C2CC2)c1, CCCNS(=O)(=O)c1[c]c(C2CC2)ccc1 + [H], 4.930
carboxy: O=C(O)CNS(=O)(=O)c1cccc(C2CC2)c1, O=C(O)CNS(=O)(=O)c1[c]c(C2CC2)ccc1 + [H], 4.966
aminomethyl: NCCNS(=O)(=O)c1cccc(C2CC2)c1, NCCNS(=O)(=O)c1[c]c(C2CC2)ccc1 + [H], 4.920
methoxycarbonyl: COC(=O)CNS(=O)(=O)c1cccc(C2CC2)c1, COC(=O)CNS(=O)(=O)c1[c]c(C2CC2)ccc1 + [H], 4.922
nitro: O=[N+]([O-])CNS(=O)(=O)c1cccc(C2CC2)c1, O=[N+]([O-])CNS(=O)(=O)c1[c]c(C2CC2)ccc1 + [H], 4.974
methyl: CCNS(=O)(=O)c1cccc(C2CC2)c1, CCNS(=O)(=O)c1[c]c(C2CC2)ccc1 + [H], 4.928
fluoro: O=S(=O)(NCF)c1cccc(C2CC2)c1, O=S(=O)(NCF)c1[c]c(C2CC2)ccc1 + [H], 4.889
methoxy: COCNS(=O)(=O)c1cccc(C2CC2)c1, COCNS(=O)(=O)c1[c]c(C2CC2)ccc1 + [H], 4.945
cyano: N#CCNS(=O)(=O)c1cccc(C2CC2)c1, N#CCNS(=O)(=O)c1[c]c(C2CC2)ccc1 + [H], 4.961

### Deprotonation enthalpy

substituent: molecule, product, deprotonation enthalpy (eV)
methoxycarbonyl: COCCCCCC(=O)OC, COCCCC[CH-]C(=O)OC, 16.068
methylsulfonyl: COCCCCCS(C)(=O)=O, COCCCC[CH-]S(C)(=O)=O, 15.866
cyano: COCCCCCC#N, COCCCC[CH-]C#N, 16.177
carboxy: COCCCCCC(=O)O, COCCCC[CH-]C(=O)O, 15.966
acetyl: COCCCCCC(C)=O, COCCCC[CH-]C(C)=O, 15.763
formyl: COCCCCCC=O, COCCCC[CH-]C=O, 15.697
nitro: COCCCCC[N+](=O)[O-], COCCCC[CH-][N+](=O)[O-], 15.311
carbamoyl: COCCCCCC(N)=O, COCCCC[CH-]C(N)=O, 16.076